**Bond lengths and angles of C[S@@](=O)C#CCOC(F)(F)F (calculated, gas phase, atoms numbered as in the SMILES, hydrogens last)**

bond: length (Å)
C1-S2: 1.800
S2=O3: 1.471
S2-C4: 1.735
C4#C5: 1.209
C5-C6: 1.459
C6-O7: 1.435
O7-C8: 1.343
C8-F9: 1.336
C8-F10: 1.338
C8-F11: 1.317

angle: value (degrees)
C1-S2-O3: 107.2
C1-S2-C4: 94.4
O3-S2-C4: 109.3
S2-C4-C5: 175.0
C4-C5-C6: 179.0
C5-C6-O7: 112.2
C6-O7-C8: 115.0
O7-C8-F9: 112.7
O7-C8-F10: 112.2
O7-C8-F11: 108.2
F9-C8-F10: 106.5
F9-C8-F11: 108.7
F10-C8-F11: 108.5